# Conformers of CC(=O)NCC(=O)Cc1cccs1, calculated (gas phase, atoms numbered as in the SMILES, hydrogens last, machine-learned potential, ±0.004 eV)

conformer: shape | ΔE (eV)
1: C1-C2-N4-C5 179°; C2-N4-C5-C6 -174°; N4-C5-C6-O7 -4°; C5-C6-C8-C9 45°; C6-C8-C9-C10 -104° | 0.000
2: C1-C2-N4-C5 177°; C2-N4-C5-C6 -176°; N4-C5-C6-O7 4°; C5-C6-C8-C9 81°; C6-C8-C9-C10 67° | 0.013
3: C1-C2-N4-C5 -180°; C2-N4-C5-C6 -92°; N4-C5-C6-O7 -153°; C5-C6-C8-C9 -79°; C6-C8-C9-C10 -38° | 0.028
4: C1-C2-N4-C5 -178°; C2-N4-C5-C6 80°; N4-C5-C6-O7 175°; C5-C6-C8-C9 69°; C6-C8-C9-C10 39° | 0.034
5: C1-C2-N4-C5 -178°; C2-N4-C5-C6 175°; N4-C5-C6-O7 4°; C5-C6-C8-C9 -148°; C6-C8-C9-C10 -85° | 0.056